# Bond dissociation enthalpies, calculated (gas phase, 298.15 K, ±0.5 kcal/mol)

## CCOc1cnc(O)s1

bond: radicals formed | bond dissociation enthalpy (kcal/mol)
- C-H: CCOc1[c]nc(O)s1 + hydrogen atom ([H]) | 115.3
- C-O: CCOc1cn[c]s1 + hydroxyl radical ([OH]) | 111.6
- C-H: [CH2]COc1cnc(O)s1 + hydrogen atom ([H]) | 103.0
- C-O: CC[O] + Oc1nc[c]s1 | 102.7
- C-H: C[CH]Oc1cnc(O)s1 + hydrogen atom ([H]) | 97.2
- C-C: methyl radical ([CH3]) + [CH2]Oc1cnc(O)s1 | 90.0
- O-H: CCOc1cnc([O])s1 + hydrogen atom ([H]) | 72.9
- C-O: ethyl radical ([CH2]C) + [O]c1cnc(O)s1 | 49.3

## CCOc1cnc(S)o1

- C-H: CCOc1[c]nc(S)o1 + hydrogen atom ([H]) | 120.2
- C-O: CC[O] + Sc1nc[c]o1 | 110.0
- C-H: [CH2]COc1cnc(S)o1 + hydrogen atom ([H]) | 103.1
- C-H: C[CH]Oc1cnc(S)o1 + hydrogen atom ([H]) | 97.8
- C-S: CCOc1cn[c]o1 + sulfanyl radical ([SH]) | 93.2
- C-C: methyl radical ([CH3]) + [CH2]Oc1cnc(S)o1 | 90.9
- S-H: CCOc1cnc([S])o1 + hydrogen atom ([H]) | 74.5
- C-O: ethyl radical ([CH2]C) + [O]c1cnc(S)o1 | 46.5

## CCOc1cnc[nH]1

- C-H: CCOc1[c]nc[nH]1 + hydrogen atom ([H]) | 118.1
- C-H: CCOc1cn[c][nH]1 + hydrogen atom ([H]) | 116.1
- C-O: CC[O] + [c]1cnc[nH]1 | 107.1
- C-H: [CH2]COc1cnc[nH]1 + hydrogen atom ([H]) | 102.8
- C-H: C[CH]Oc1cnc[nH]1 + hydrogen atom ([H]) | 97.3
- C-C: methyl radical ([CH3]) + [CH2]Oc1cnc[nH]1 | 90.1
- N-H: CCOC1=CN=C[N]1 + hydrogen atom ([H]) | 82.0
- C-O: ethyl radical ([CH2]C) + [O]c1cnc[nH]1 | 51.4

## CCOc1cncc(C(c2ccc3cnccc3c2)S(N)(=O)=O)c1

- C-H: CCOc1cncc(C(c2ccc3cnc[c]c3c2)S(N)(=O)=O)c1 + hydrogen atom ([H]) | 113.6
- C-H: CCOc1cncc(C(c2c[c]c3cnccc3c2)S(N)(=O)=O)c1 + hydrogen atom ([H]) | 113.5
- C-H: CCOc1cncc(C(c2[c]c3ccncc3cc2)S(N)(=O)=O)c1 + hydrogen atom ([H]) | 113.2
- C-H: CCOc1cncc(C(c2[c]cc3cnccc3c2)S(N)(=O)=O)c1 + hydrogen atom ([H]) | 112.1
- C-H: CCOc1[c]c(C(c2ccc3cnccc3c2)S(N)(=O)=O)cnc1 + hydrogen atom ([H]) | 111.9
- C-H: CCOc1cncc(C(c2ccc3cn[c]cc3c2)S(N)(=O)=O)c1 + hydrogen atom ([H]) | 108.9
- C-H: CCOc1cn[c]c(C(c2ccc3cnccc3c2)S(N)(=O)=O)c1 + hydrogen atom ([H]) | 108.3
- N-H: CCOc1cncc(C(c2ccc3cnccc3c2)S([NH])(=O)=O)c1 + hydrogen atom ([H]) | 106.9
- C-H: CCOc1[c]ncc(C(c2ccc3cnccc3c2)S(N)(=O)=O)c1 + hydrogen atom ([H]) | 106.8
- C-H: CCOc1cncc(C(c2ccc3[c]nccc3c2)S(N)(=O)=O)c1 + hydrogen atom ([H]) | 106.1
- C-H: [CH2]COc1cncc(C(c2ccc3cnccc3c2)S(N)(=O)=O)c1 + hydrogen atom ([H]) | 103.0
- C-O: CC[O] + NS(=O)(=O)C(c1c[c]cnc1)c1ccc2cnccc2c1 | 102.7
- C-H: C[CH]Oc1cncc(C(c2ccc3cnccc3c2)S(N)(=O)=O)c1 + hydrogen atom ([H]) | 96.6
- C-C: CCOc1c[c]cnc1 + NS(=O)(=O)[CH]c1ccc2cnccc2c1 | 93.2
- C-C: CCOc1cncc([CH]S(N)(=O)=O)c1 + [c]1ccc2cnccc2c1 | 92.2
- C-C: methyl radical ([CH3]) + [CH2]Oc1cncc(C(c2ccc3cnccc3c2)S(N)(=O)=O)c1 | 89.8
- C-H: CCOc1cncc([C](c2ccc3cnccc3c2)S(N)(=O)=O)c1 + hydrogen atom ([H]) | 88.1
- N-S: CCOc1cncc(C(c2ccc3cnccc3c2)[S](=O)=O)c1 + amino radical ([NH2]) | 77.6
- C-O: ethyl radical ([CH2]C) + NS(=O)(=O)C(c1cncc([O])c1)c1ccc2cnccc2c1 | 69.6
- C-S: CCOc1cncc([CH]c2ccc3cnccc3c2)c1 + N[S](=O)=O | 56.2

## CCOc1cncc(C)c1

- C-H: CCOc1[c]c(C)cnc1 + hydrogen atom ([H]) | 111.9
- C-H: CCOc1cn[c]c(C)c1 + hydrogen atom ([H]) | 107.5
- C-H: CCOc1[c]ncc(C)c1 + hydrogen atom ([H]) | 105.7
- C-C: CCOc1c[c]cnc1 + methyl radical ([CH3]) | 103.4
- C-H: [CH2]COc1cncc(C)c1 + hydrogen atom ([H]) | 102.9
- C-O: CC[O] + Cc1c[c]cnc1 | 101.6
- C-H: C[CH]Oc1cncc(C)c1 + hydrogen atom ([H]) | 96.2
- C-H: [CH2]c1cncc(OCC)c1 + hydrogen atom ([H]) | 89.6
- C-C: methyl radical ([CH3]) + [CH2]Oc1cncc(C)c1 | 89.0
- C-O: ethyl radical ([CH2]C) + Cc1cncc([O])c1 | 67.4

## CCOc1cnccc1C=O

- C-H: CCOc1cnc[c]c1C=O + hydrogen atom ([H]) | 115.0
- C-H: CCOc1cn[c]cc1C=O + hydrogen atom ([H]) | 108.7
- C-H: CCOc1[c]nccc1C=O + hydrogen atom ([H]) | 105.3
- C-O: CC[O] + O=Cc1[c]cncc1 | 103.7
- C-H: [CH2]COc1cnccc1C=O + hydrogen atom ([H]) | 103.1
- C-H: C[CH]Oc1cnccc1C=O + hydrogen atom ([H]) | 96.9
- C-C: CCOc1[c]ccnc1 + formyl radical ([CH]=O) | 96.2
- C-H: CCOc1cnccc1[C]=O + hydrogen atom ([H]) | 91.9
- C-C: methyl radical ([CH3]) + [CH2]Oc1cnccc1C=O | 90.0
- C-O: ethyl radical ([CH2]C) + [O]c1cnccc1C=O | 68.2

## CCOc1cncnc1

- C-H: CCOc1cn[c]nc1 + hydrogen atom ([H]) | 110.0
- C-H: CCOc1[c]ncnc1 + hydrogen atom ([H]) | 105.1
- C-H: [CH2]COc1cncnc1 + hydrogen atom ([H]) | 103.0
- C-O: CC[O] + [c]1cncnc1 | 102.2
- C-H: C[CH]Oc1cncnc1 + hydrogen atom ([H]) | 96.7
- C-C: methyl radical ([CH3]) + [CH2]Oc1cncnc1 | 89.7
- C-O: ethyl radical ([CH2]C) + [O]c1cncnc1 | 69.7